Bonds broken and formed, calculated (gas phase, 298.15 K, bond dissociation enthalpies in kJ/mol, machine-learned potential, ±3 kJ/mol)

CC(=O)Oc1cccc(C(=O)CS)c1 + ammonia (N) → methylamine (CN) + O=COc1cccc(C(=O)CS)c1: ΔH 79 kJ/mol
  broken: C-C in CC(=O)Oc1cccc(C(=O)CS)c1 393, N-H in ammonia (N) 449
  formed: C-N in methylamine (CN) 352, C-H in O=COc1cccc(C(=O)CS)c1 411

C[Si](C)(C)C1=CC1c1ccc(N)cc1 + hydrogen chloride (Cl) → C[Si](C)(C)C1=CC1Cl + aniline (Nc1ccccc1): ΔH 32 kJ/mol
  broken: C-C in C[Si](C)(C)C1=CC1c1ccc(N)cc1 447, Cl-H in hydrogen chloride (Cl) 431
  formed: C-Cl in C[Si](C)(C)C1=CC1Cl 371, C-H in aniline (Nc1ccccc1) 475